# Calculated deprotonation enthalpies (isolated molecules, 298.15 K, ±0.02 eV)

## COc1c(O)n[nH]c1NP(C)C

ion formed: atom | deprotonation enthalpy (eV)
- COc1c(O)n[n-]c1NP(C)C: N | 15.013
- COc1c([O-])n[nH]c1NP(C)C: O | 15.069
- COc1c(O)n[nH]c1[N-]P(C)C: N | 15.094

## COC(C)CCC(N)=O

- COC(C)CCC([NH-])=O: N | 15.527
- COC(C)C[CH-]C(N)=O: C | 16.101

## CC(CO)CCS

- CC(CO)CC[S-]: S | 14.863

## CC(C)(CO)CCc1ccccc1

- CC(C)(C[O-])CCc1ccccc1: O | 15.957